Molecules relaxed and distorted, computed positions (Å). Atoms in the order of the SMILES, hydrogens last

# O=CC[C@H](COC(F)(F)F)c1ccccc1

218.6 kcal/mol higher:
{"atoms": ["O", "C", "C", "C", "C", "O", "C", "F", "F", "F", "C", "C", "C", "C", "C", "C", "H", "H", "H", "H", "H", "H", "H", "H", "H", "H", "H"],
 "positions": [[-3.257, -0.889, 1.65], [-2.231, -1.392, 1.995], [-0.849, -0.981, 1.484], [-0.829, 0.145, 0.537], [-1.513, -0.43, -0.921], [-0.465, -1.471, -1.225], [-1.055, -2.025, -2.3], [0.0, -2.926, -2.568], [-0.72, -1.043, -3.475], [-2.111, -2.49, -2.485], [0.448, 0.999, 0.293], [0.577, 2.12, 0.396], [1.808, 2.854, 0.234], [2.995, 2.293, -0.056], [2.989, 0.662, 0.019], [1.732, 0.046, 0.201], [-2.161, -2.469, 2.704], [-0.219, -1.861, 1.013], [-0.263, -0.59, 2.434], [-1.688, 0.969, 0.918], [-2.601, -0.806, -0.742], [-1.198, 0.379, -1.694], [-0.278, 2.894, 0.563], [1.966, 3.802, 0.206], [3.885, 2.525, -0.057], [3.773, -0.041, -0.37], [1.506, -1.064, -0.037]]}

Relaxed:
{"atoms": ["O", "C", "C", "C", "C", "O", "C", "F", "F", "F", "C", "C", "C", "C", "C", "C", "H", "H", "H", "H", "H", "H", "H", "H", "H", "H", "H"],
 "positions": [[-3.232, -0.872, 1.677], [-2.195, -1.372, 2.039], [-0.831, -0.926, 1.591], [-0.852, 0.167, 0.526], [-1.404, -0.344, -0.797], [-0.607, -1.476, -1.201], [-0.931, -2.007, -2.383], [-0.133, -3.037, -2.607], [-0.791, -1.142, -3.393], [-2.196, -2.441, -2.425], [0.497, 0.831, 0.361], [0.596, 2.219, 0.429], [1.819, 2.859, 0.267], [2.967, 2.113, 0.032], [2.881, 0.726, -0.037], [1.658, 0.089, 0.127], [-2.201, -2.206, 2.763], [-0.282, -1.808, 1.253], [-0.304, -0.574, 2.483], [-1.564, 0.931, 0.848], [-2.438, -0.661, -0.681], [-1.332, 0.431, -1.559], [-0.295, 2.807, 0.616], [1.875, 3.938, 0.325], [3.921, 2.606, -0.097], [3.77, 0.139, -0.222], [1.605, -0.989, 0.061]]}

# NC/C=C/C=C/C=C/C1CCC1

49.3 kcal/mol higher:
{"atoms": ["N", "C", "C", "C", "C", "C", "C", "C", "C", "C", "C", "C", "H", "H", "H", "H", "H", "H", "H", "H", "H", "H", "H", "H", "H", "H", "H", "H", "H"],
 "positions": [[2.859, -4.01, -3.926], [3.086, -3.81, -2.478], [2.579, -2.457, -2.153], [1.628, -2.212, -1.322], [1.224, -0.804, -0.942], [0.309, -0.545, -0.071], [-0.254, 0.818, 0.275], [-1.143, 1.076, 1.14], [-1.602, 2.413, 1.521], [-1.641, 2.879, 3.039], [-2.958, 3.589, 2.686], [-3.11, 2.741, 1.473], [3.241, -5.097, -4.094], [1.831, -4.178, -4.129], [2.588, -4.56, -1.817], [4.123, -3.951, -2.296], [2.983, -1.679, -2.828], [1.21, -2.946, -0.636], [1.649, 0.021, -1.604], [-0.156, -1.308, 0.641], [0.297, 1.546, -0.231], [-1.492, 0.311, 1.849], [-1.059, 3.137, 1.016], [-1.735, 2.141, 3.658], [-0.752, 3.504, 3.344], [-2.81, 4.735, 2.376], [-3.651, 3.7, 3.485], [-3.613, 3.143, 0.605], [-3.666, 1.832, 1.774]]}

Relaxed:
{"atoms": ["N", "C", "C", "C", "C", "C", "C", "C", "C", "C", "C", "C", "H", "H", "H", "H", "H", "H", "H", "H", "H", "H", "H", "H", "H", "H", "H", "H", "H"],
 "positions": [[2.852, -4.136, -3.918], [3.037, -3.851, -2.494], [2.572, -2.465, -2.191], [1.653, -2.17, -1.26], [1.2, -0.826, -0.969], [0.278, -0.535, -0.031], [-0.181, 0.805, 0.26], [-1.103, 1.095, 1.193], [-1.591, 2.458, 1.51], [-1.596, 2.926, 2.99], [-2.92, 3.667, 2.707], [-3.119, 2.731, 1.497], [3.215, -5.052, -4.146], [1.866, -4.142, -4.142], [2.525, -4.554, -1.827], [4.107, -3.929, -2.286], [3.008, -1.672, -2.79], [1.213, -2.973, -0.676], [1.633, -0.02, -1.552], [-0.154, -1.343, 0.552], [0.255, 1.613, -0.319], [-1.537, 0.281, 1.769], [-1.079, 3.197, 0.891], [-1.757, 2.076, 3.653], [-0.741, 3.498, 3.342], [-2.736, 4.691, 2.386], [-3.681, 3.668, 3.484], [-3.552, 3.135, 0.585], [-3.663, 1.83, 1.782]]}